# Geometry (computed, isolated molecules, Å, at the energy minimum)

## C=C[C@H](CO)C[S@@](C)=O, C6H12O2S

21
C6H12O2S
H 0.07 2.42 0.56
C -1.63 -2.04 -1.86
H -2.44 -2.23 -1.16
O 0.92 -1.43 -2.00
H 1.68 0.31 -1.64
C -0.00 1.64 1.30
H -1.48 -2.90 -2.50
C -0.59 -0.24 -0.17
H 2.25 -0.69 0.18
C -0.45 1.91 2.53
H -0.74 2.91 2.81
H 0.44 -0.40 1.71
C 0.43 0.28 0.84
H -0.72 0.48 -0.99
O 1.90 0.99 -0.98
C 1.85 0.33 0.27
H 2.49 0.88 0.96
H -1.83 -1.15 -2.46
S -0.10 -1.79 -0.97
H -0.52 1.14 3.28
H -1.55 -0.41 0.31

Rotational constants (GHz): 2.212, 0.886, 0.700

## C/N=C(/CC=O)CC(C)=O, C7H11NO2

21
C7H11NO2
C 0.27 -2.76 -0.22
H -0.42 1.19 2.68
O -0.89 -1.29 -1.70
C -0.39 -1.47 -0.60
C -0.22 1.03 0.01
O 2.21 -0.17 -0.81
N -0.48 2.04 0.74
C -1.05 1.82 2.06
H -1.46 -0.47 0.90
H -0.28 0.98 -2.14
C -0.46 -0.40 0.47
H -0.15 -3.13 0.71
C 0.38 1.30 -1.33
H 0.14 -3.49 -1.01
H 0.25 -0.63 1.27
H 2.20 0.88 -2.51
H -1.17 2.78 2.56
C 1.70 0.62 -1.57
H 0.53 2.38 -1.44
H 1.33 -2.57 -0.05
H -2.04 1.35 1.99

Rotational constants (GHz): 1.703, 1.066, 0.834